Bond lengths and angles (calculated, isolated molecules, atoms numbered as in the SMILES, hydrogens last):

C=Cc1nc(C)c[nH]1

| bond | length (Å) |
| --- | --- |
| C1=C2 | 1.336 |
| C2-C3 | 1.451 |
| C3:N4 | 1.320 |
| N4:C5 | 1.375 |
| C5-C6 | 1.488 |
| C5:C7 | 1.369 |
| C7:N8 | 1.375 |
| N8:C3 | 1.361 |

| angle | value (degrees) |
| --- | --- |
| C1-C2-C3 | 125.7 |
| C2-C3-N4 | 124.3 |
| C2-C3-N8 | 124.8 |
| N4-C3-N8 | 110.9 |
| C3-N4-C5 | 106.1 |
| N4-C5-C6 | 121.6 |
| N4-C5-C7 | 109.8 |
| C6-C5-C7 | 128.6 |
| C5-C7-N8 | 105.8 |
| C7-N8-C3 | 107.4 |

C=Cc1nc(CO)c[nH]1

| bond | length (Å) |
| --- | --- |
| C1=C2 | 1.336 |
| C2-C3 | 1.451 |
| C3:N4 | 1.319 |
| N4:C5 | 1.374 |
| C5-C6 | 1.491 |
| C6-O7 | 1.417 |
| C5:C8 | 1.367 |
| C8:N9 | 1.375 |
| N9:C3 | 1.361 |

| angle | value (degrees) |
| --- | --- |
| C1-C2-C3 | 125.5 |
| C2-C3-N4 | 124.4 |
| C2-C3-N9 | 124.9 |
| N4-C3-N9 | 110.7 |
| C3-N4-C5 | 106.1 |
| N4-C5-C6 | 119.3 |
| N4-C5-C8 | 110.1 |
| C6-C5-C8 | 130.6 |
| C5-C6-O7 | 111.2 |
| C5-C8-N9 | 105.5 |
| C8-N9-C3 | 107.7 |

C=Cc1nc(Cc2ccccc2)c[nH]1

| bond | length (Å) |
| --- | --- |
| C1=C2 | 1.335 |
| C2-C3 | 1.454 |
| C3:N4 | 1.318 |
| N4:C5 | 1.374 |
| C5-C6 | 1.497 |
| C6-C7 | 1.504 |
| C7:C8 | 1.394 |
| C8:C9 | 1.391 |
| C9:C10 | 1.391 |
| C10:C11 | 1.391 |
| C11:C12 | 1.391 |
| C5:C13 | 1.370 |
| C13:N14 | 1.374 |
| N14:C3 | 1.362 |
| C12:C7 | 1.394 |

| angle | value (degrees) |
| --- | --- |
| C1-C2-C3 | 123.3 |
| C2-C3-N4 | 127.0 |
| C2-C3-N14 | 122.1 |
| N4-C3-N14 | 110.9 |
| C3-N4-C5 | 105.9 |
| N4-C5-C6 | 121.2 |
| N4-C5-C13 | 110.3 |
| C6-C5-C13 | 128.5 |
| C5-C6-C7 | 112.2 |
| C6-C7-C8 | 120.7 |
| C6-C7-C12 | 120.6 |
| C8-C7-C12 | 118.6 |
| C7-C8-C9 | 120.8 |
| C8-C9-C10 | 120.1 |